# Computed reaction enthalpies from bond strengths (gas phase, 298.15 K, bond dissociation enthalpies in kcal/mol, machine-learned potential, ±0.7 kcal/mol)

CC(=O)c1cc2ccc(-c3ccccc3)cc2o1 + C → Cc1cc2ccc(-c3ccccc3)cc2o1 + CC=O; broken C-C in CC(=O)c1cc2ccc(-c3ccccc3)cc2o1 105.9, C-H in C 104.7; formed C-C in Cc1cc2ccc(-c3ccccc3)cc2o1 113.4, C-H in CC=O 89.1; ΔH 210.6 - 202.5 = 8.1 kcal/mol